## Enthalpies of isomers (computed, isolated molecules, 298.15 K)

### C13H15N3O6S (±1 kcal/mol)

isomer: relative enthalpy (kcal/mol)
CS(=O)(=O)[C@@H](Cc1cnnc(CC(=O)c2ccno2)c1)OCO: 94.5
CC(=O)N[C@@](C(N)=O)(c1ccc(C=O)c(C(C)=O)c1)S(N)(=O)=O: 0.0

### C7H13NO2 (±0.2 kcal/mol)

C1C[C@@H]2OCOC[C@H]2CN1: 0.7
C1C[C@@H]2OCOC[C@@H]2CN1: 0.0

### C15H28N4O2S (±0.3 kcal/mol)

O=C(N[C@@H]1CCCCS1)N[C@]12CCCO[C@H]1NCCCNC2: 0.0
O=C(N[C@@H]1CCCCS1)N[C@]12CCCO[C@@H]1NCCCNC2: 0.3
O=C(N[C@@H]1CCCCS1)N[C@@]12CCCO[C@H]1NCCCNC2: 0.8
O=C(N[C@@H]1CCCCS1)N[C@@]12CCCO[C@@H]1NCCCNC2: 3.7

### C4H10ClNO2S (±0.4 kcal/mol)

CS(=O)(=O)[C@@H](Cl)CCN: 7.9
CCCNS(=O)(=O)CCl: 7.9
CS(=O)(=O)C[C@@H](N)CCl: 4.4
CCCS(=O)(=O)NCCl: 1.8
CS(=O)(=O)[C@@H](N)CCCl: 3.1
CS(=O)(=O)C[C@@H](Cl)CN: 5.4
CS(=O)(=O)CC[C@@H](N)Cl: 0.0
C[S@@](=O)C[C@@](N)(O)CCl: 10.5

### C5H7N3O2 (±0.2 kcal/mol)

CNc1cnoc1/C=N\O: 1.5
CNc1cnoc1/C=N/O: 0.0

### C5H8N2O2S (±0.5 kcal/mol)

CC(=O)N[C@@H]1NC(=O)[C@@H]1S: 10.4
N[C@@H](O)Cc1scnc1O: 14.4
CC(=O)O[C@@](N)(C#N)CS: 14.9
C=C(C)NC(=S)NC(=O)O: 0.0
CSN[C@@H](CC#N)C(=O)O: 21.2
O=C(O)NC(=S)NC1CC1: 9.6

### C10H12OS (±0.2 kcal/mol)

COc1ccc(/C=C/SC)cc1: 0.0
COc1ccc(/C=C\SC)cc1: 0.3

### C10H10ClNO (±0.6 kcal/mol)

N=C(C[C@@H]1CO1)c1ccc(Cl)cc1: 45.1
CC(=O)[C@@H]1N[C@H]1c1ccc(Cl)cc1: 30.4
ClC/N=C/C=C/Oc1ccccc1: 44.5
Cc1ccc([C@@](O)(C#N)CCl)cc1: 17.2
C=Cc1cccc(C(=O)NCCl)c1: 11.9
O=C1N[C@@H](Cl)[C@@H]1Cc1ccccc1: 13.2
C/C(=C\c1ccc(Cl)cc1)C(N)=O: 5.2
O=C1C[C@@H](Cl)CN1c1ccccc1: 0.0
O=C1C[C@@H](c2ccccc2)CN1Cl: 26.2
N#CCC[C@@H](O)c1ccc(Cl)cc1: 14.6
C#CC[C@@](N)(O)c1ccc(Cl)cc1: 44.5
N#Cc1ccc([C@@H](O)CCCl)cc1: 14.1